Computed vibrations (isolated molecules, harmonic):

O=C(O[C@@H]1CCCNC1)[C@H]1C[C@@H]2CCN[C@@H]2C1, C13H22N2O2

Vibrational wavenumbers, cm⁻¹: 7, 37, 51, 70, 98, 108, 166, 191, 218, 232, 251, 296, 338, 376, 389, 412, 442, 498, 508, 516, 543, 610, 695, 724, 739, 772, 787, 809, 839, 845, 855, 870, 877, 888, 900, 907, 930, 943, 953, 970, 1003, 1008, 1017, 1038, 1046, 1063, 1070, 1089, 1097, 1115, 1141, 1151, 1170, 1182, 1200, 1202, 1214, 1227, 1237, 1242, 1271, 1290, 1294, 1314, 1318, 1334, 1342, 1344, 1355, 1358, 1359, 1367, 1377, 1380, 1392, 1396, 1406, 1421, 1449, 1478, 1484, 1488, 1490, 1494, 1501, 1505, 1505, 1537, 1782, 2968, 3021, 3032, 3035, 3036, 3038, 3052, 3054, 3057, 3078, 3083, 3083, 3090, 3090, 3093, 3095, 3096, 3111, 3114, 3115, 3512, 3556
Zero-point energy: 219.6 kcal/mol
Entropy at 298.15 K (vibrations below 60 cm^-1 counted as 60): 520.4 J/(mol K)
Rotational constants (GHz): 1.035, 0.219, 0.212

O=C(O[C@@H]1CCCNC1)[C@H]1C[C@@H]2CCN[C@H]2C1, C13H22N2O2

Vibrational wavenumbers, cm⁻¹: 12, 28, 56, 73, 88, 102, 149, 183, 216, 248, 264, 296, 333, 367, 380, 408, 416, 500, 508, 528, 580, 607, 631, 663, 705, 772, 778, 809, 831, 845, 855, 859, 879, 888, 903, 924, 938, 942, 956, 965, 1004, 1017, 1019, 1042, 1061, 1063, 1077, 1088, 1128, 1142, 1148, 1156, 1170, 1176, 1185, 1201, 1228, 1241, 1250, 1263, 1286, 1292, 1295, 1302, 1314, 1322, 1340, 1344, 1349, 1355, 1361, 1381, 1382, 1394, 1401, 1406, 1406, 1423, 1437, 1477, 1484, 1489, 1495, 1500, 1501, 1504, 1505, 1532, 1782, 2916, 3019, 3020, 3031, 3034, 3035, 3036, 3048, 3053, 3059, 3075, 3080, 3088, 3091, 3093, 3105, 3111, 3114, 3116, 3124, 3510, 3556
Zero-point energy: 219.5 kcal/mol
Entropy at 298.15 K (vibrations below 60 cm^-1 counted as 60): 522.1 J/(mol K)
Rotational constants (GHz): 0.717, 0.314, 0.268